## Geometry (computed, isolated molecules, Å, at the energy minimum)

14
C6H6FN
H -1.10 0.51 1.31
C 0.41 -0.51 2.30
C -0.39 -0.29 1.10
H 2.33 -0.05 0.84
N 1.06 -0.69 3.24
H 0.38 0.56 -2.22
C -0.25 0.31 -1.38
C 1.78 0.13 -0.07
C 0.44 0.06 -0.12
H -0.98 -1.18 0.91
H -1.98 0.49 -2.61
F -2.49 -0.01 -0.72
H 2.35 0.38 -0.95
C -1.55 0.29 -1.64

Structure: C=C(/C=C\F)CC#N

18
C7H9FO
C 0.22 0.85 -0.57
F 3.49 -0.62 0.29
C -1.55 -1.52 0.22
C -0.35 1.36 -1.67
H -1.81 -2.46 0.70
H 0.05 1.27 1.54
H 2.10 0.37 -1.58
C -0.51 0.79 0.74
H 1.86 -0.28 1.43
H 0.17 1.40 -2.61
H -1.47 1.31 0.64
H -0.93 -1.70 -0.65
C 1.59 0.33 -0.63
C -0.81 -0.64 1.19
O -0.47 -1.03 2.28
H -2.45 -1.02 -0.13
H -1.36 1.75 -1.64
C 2.23 -0.17 0.42

Structure: C=C(/C=C/F)CC(C)=O